## Pair of linked rings of single atoms of C and O, C12O12, calculated

Start (Å):
O (3.11, -0.03, -0.01); C (2.43, 1.39, 0.05); O (1.47, 2.30, 0.03); C (0.02, 2.90, 0.03); O (-1.49, 2.62, -0.02); C (-2.52, 1.42, -0.04); O (-2.90, -0.05, 0.02); C (-2.46, -1.44, 0.01); O (-1.44, -2.65, 0.05); C (-0.08, -2.88, 0.07); O (1.34, -2.45, -0.06); C (2.52, -1.46, -0.01); O (6.02, 0.08, 0.03); C (5.56, -0.03, 1.53); O (4.53, -0.06, 2.45); C (2.98, 0.03, 2.94); O (1.34, 0.09, 2.66); C (0.50, 0.06, 1.40); O (0.20, -0.02, 0.13); C (0.56, -0.00, -1.45); O (1.50, 0.04, -2.65); C (3.08, 0.01, -2.83); O (4.53, -0.10, -2.44); C (5.43, 0.07, -1.41)

Relaxed: C4O4, 2 CO2, 4 CO (carbon monoxide) and 2 C
Energy released: 49.1 eV, ±2%

Heated to 2200 K, 1.5 ps at each temperature: C3O2, C2O, 2 CO2 (carbon dioxide) and 5 CO (carbon monoxide)

---

## Stick-man of single atoms of Mg and O, Mg10O10

Start (Å):
O (1.88, 0.02, 0.05); Mg (0.94, 1.71, -0.04); O (-1.03, 1.74, -0.08); O (-2.08, -0.02, 0.07); Mg (-0.99, -1.69, -0.05); O (1.07, -1.69, 0.05); O (0.01, -3.96, 0.06); Mg (-0.16, -5.92, -0.17); Mg (0.06, -7.87, 0.09); Mg (-4.58, -0.30, 0.00); Mg (-3.21, -1.58, -0.02); O (1.27, -3.27, -0.06); O (2.88, -2.49, -0.08); Mg (4.61, -1.76, -0.00); Mg (-3.35, -13.13, -0.01); O (-2.42, -11.56, -0.04); O (-1.51, -10.15, -0.10); Mg (1.36, -10.17, 0.02); O (2.36, -11.65, 0.11); Mg (3.31, -13.03, -0.07)

Relaxed: Mg10O10
Energy released: 40.5 eV, ±2%

---

## Tree of single atoms of H, O and Si, Si4H6O2

Start (Å):
H -0.03 0.12 -0.07
H 0.01 1.29 -0.02
H 0.18 2.66 -0.02
H -0.01 4.21 -0.03
H 0.05 5.60 -0.03
H 0.02 7.02 0.04
Si -2.84 3.01 0.05
Si -1.40 2.40 -0.07
Si 1.36 2.50 -0.01
Si 2.88 3.04 0.04
O -1.94 5.48 0.01
O 2.00 5.42 0.04

Relaxed: H2Si2, 2 H2 and 2 SiO (silicon monoxide)
Energy released: 778 kcal/mol, ±2%

Relaxed positions (Å):
H (0.03, -1.05, 0.19); H (-0.20, -1.14, -0.51); H (-0.97, 1.93, 0.58); H (-0.07, 3.69, 0.72); H (0.13, 6.68, -0.62); H (0.77, 6.85, -0.96); Si (-3.08, 5.12, 0.02); Si (-0.85, 3.02, -0.57); Si (0.83, 2.29, 0.66); Si (3.31, 5.19, 0.07); O (-2.10, 6.27, 0.13); O (2.48, 3.92, 0.21)

Heated to 2200 K, 1.5 ps at each temperature: Si4H2O2 and 2 H2